## Effects of one substituent, calculated (gas phase, 298.15 K, ±2 kJ/mol)

### Bond dissociation enthalpy

substituent: molecule; product; bond dissociation enthalpy (kJ/mol)
methyl: CCNC(=O)NCC(C)(C)C; CCN[C]=O + CC(C)(C)C[NH]; 390.8
vinyl: C=CCNC(=O)NCC(C)(C)C; C=CCN[C]=O + CC(C)(C)C[NH]; 392.2
hydroxymethyl: CC(C)(C)CNC(=O)NCCO; CC(C)(C)C[NH] + O=[C]NCCO; 396.3
methoxy: COCNC(=O)NCC(C)(C)C; COCN[C]=O + CC(C)(C)C[NH]; 397.9
bromo: CC(C)(C)CNC(=O)NCBr; CC(C)(C)C[NH] + O=[C]NCBr; 405.7

H: CC(C)(C)C(N)=O; [CH2]C(C)(C)C(N)=O + [H]; 420.5
hydroxymethyl: CC(C)(CCO)C(N)=O; [CH2]C(C)(CCO)C(N)=O + [H]; 423.0
carbamoyl: CC(C)(CC(N)=O)C(N)=O; [CH2]C(C)(CC(N)=O)C(N)=O + [H]; 423.3
nitro: CC(C)(C[N+](=O)[O-])C(N)=O; [CH2]C(C)(C[N+](=O)[O-])C(N)=O + [H]; 423.7
mercapto: CC(C)(CS)C(N)=O; [CH2]C(C)(CS)C(N)=O + [H]; 427.5

### Deprotonation enthalpy

substituent: molecule; product; deprotonation enthalpy (kJ/mol)
cyano: COC(=O)C1CN(C#N)CCO1; COC(=O)[C-]1CN(C#N)CCO1; 1498.7
fluoro: COC(=O)C1CN(F)CCO1; COC(=O)[C-]1CN(F)CCO1; 1513.7
methylthio: COC(=O)C1CN(SC)CCO1; COC(=O)[C-]1CN(SC)CCO1; 1536.0
dimethylamino: COC(=O)C1CN(N(C)C)CCO1; COC(=O)[C-]1CN(N(C)C)CCO1; 1547.3
ethyl: CCN1CCOC(C(=O)OC)C1; CCN1CCO[C-](C(=O)OC)C1; 1554.0